A relaxed molecule: calculated positions (Å); atoms in no particular order

atom  x (Å)   y (Å)   z (Å)
C1    0.061   0.205   -2.445
H2    -3.267  0.085   2.373
C3    0.710   -0.844  -2.945
H4    -2.753  1.247   1.160
O5    1.750   3.134   -2.237
H6    1.546   -2.334  0.158
H7    -1.534  -1.746  3.593
H8    -2.745  -0.490  0.779
H9    -1.045  1.541   -0.342
H10   0.449   2.082   0.421
H11   0.115   -1.959  3.002
H12   3.121   -1.742  0.927
H13   0.218   -1.543  -3.606
H14   -0.361  -0.847  0.054
P15   -0.856  0.133   2.232
H16   1.762   0.943   -1.377
C17   1.513   -0.378  0.943
C18   0.708   1.171   -1.506
C19   0.090   -0.034  0.632
N20   0.685   2.548   -2.126
O21   -0.404  2.991   -2.454
H22   1.747   -1.029  -2.700
C23   -2.564  0.253   1.558
H24   2.088   0.394   1.448
H25   -1.258  -2.273  1.921
C26   2.093   -1.546  0.661
C27   -0.886  -1.634  2.725
H28   -0.977  0.395   -2.689
C29   -0.004  1.273   -0.158

Bonds of each atom but hydrogen, with their lengths:
C1: C3 1.331, C18 1.494, H28 1.083
C3: C1 1.331, H13 1.081, H22 1.081
O5: N20 1.221
P15: C19 1.866, C23 1.840, C27 1.835
C17: C19 1.497, H24 1.087, C26 1.334
C18: C1 1.494, H16 1.086, N20 1.510, C29 1.528
C19: H14 1.095, P15 1.866, C17 1.497, C29 1.530
N20: O5 1.221, C18 1.510, O21 1.221
O21: N20 1.221
C23: H2 1.089, H4 1.087, H8 1.092, P15 1.840
C26: H6 1.083, H12 1.080, C17 1.334
C27: H7 1.089, H11 1.088, P15 1.835, H25 1.092
C29: H9 1.091, H10 1.093, C18 1.528, C19 1.530

Double bonds: C1=C3, C17=C26, N20=O21

C18 [C@H]: H16, C29, N20 anticlockwise seen from C1
C19 [C@@H]: H14, C17, P15 clockwise seen from C29

SMILES: C=C[C@H](C[C@@H](C=C)P(C)C)[N+](=O)[O-]

Atoms in the order of the SMILES: C3, C1, C18, C29, C19, C17, C26, P15, C23, C27, N20, O21, O5